**Bonds broken and formed (computed, gas phase, 298.15 K, bond dissociation enthalpies in kJ/mol, from a machine-learned potential, ±3 kJ/mol)**

O=C(C=CO)COc1ccccc1 + CCl → C + O=C(C=CO)C(Cl)Oc1ccccc1; broken H-C in O=C(C=CO)COc1ccccc1 361, C-Cl in CCl 350; formed H-C in C 438, C-Cl in O=C(C=CO)C(Cl)Oc1ccccc1 285; ΔH 711 - 723 = -12 kJ/mol